## Vibrations of FC(F)(F)CCc1nc[nH]n1, C5H6F3N3, computed (gas phase, harmonic)

Vibrational wavenumbers, cm⁻¹: 33, 48, 92, 114, 182, 308, 331, 376, 433, 544, 549, 564, 642, 681, 723, 777, 802, 872, 876, 993, 996, 1010, 1073, 1100, 1127, 1176, 1185, 1258, 1283, 1295, 1333, 1340, 1370, 1426, 1486, 1487, 1497, 1507, 1570, 3067, 3082, 3125, 3144, 3270, 3680
Zero-point energy: 322.0 kJ/mol
Entropy at 298.15 K (vibrations below 60 cm^-1 counted as 60): 412.0 J/(mol K)
Rotational constants (GHz): 3.229, 0.473, 0.453